Conformers of Nc1ccc([C@H]2CC[C@H](c3cccs3)C2=O)cc1 (computed, gas phase, atoms numbered as in the SMILES, hydrogens last, from a machine-learned potential, ±0.1 kcal/mol)

| conformer | shape | ΔE (kcal/mol) |
| --- | --- | --- |
| 1 | H19-N1-C2-C3 155°; C4-C5-C6-C7 109°; C8-C9-C10-C11 148° | 0.00 |
| 2 | H19-N1-C2-C3 -27°; C4-C5-C6-C7 -58°; C8-C9-C10-C11 -137° | 0.07 |
| 3 | H19-N1-C2-C3 28°; C4-C5-C6-C7 179°; C8-C9-C10-C11 -148° | 0.23 |
| 4 | H19-N1-C2-C3 -27°; C4-C5-C6-C7 -9°; C8-C9-C10-C11 -146° | 0.46 |
| 5 | H19-N1-C2-C3 -156°; C4-C5-C6-C7 -4°; C8-C9-C10-C11 146° | 1.01 |